# Calculated enthalpies of homolysis (gas phase, 298.15 K, ±0.02 eV)

## O=CC1CCC(=O)C(O)C1

bond: radicals formed | enthalpy of homolysis (eV)
C-C: [CH]=O + O=C1CC[CH]CC1O | 3.570
C-O: O=CC1C[CH]C(=O)CC1 + [OH] | 3.916
C-H: O=[C]C1CCC(=O)C(O)C1 + [H] | 3.887
C-H: O=C[C]1CCC(=O)C(O)C1 + [H] | 3.810
C-H: O=CC1[CH]CC(=O)C(O)C1 + [H] | 4.324
C-H: O=CC1C[CH]C(=O)C(O)C1 + [H] | 4.004
C-H: O=CC1CCC(=O)[C](O)C1 + [H] | 3.407
O-H: [O]C1CC(C=O)CCC1=O + [H] | 4.671
C-H: O=CC1[CH]C(O)C(=O)CC1 + [H] | 4.332

## O=CC1CCC(=O)C(c2ccccc2)C1

C-C: [CH]=O + O=C1CC[CH]CC1c1ccccc1 | 3.572
C-C: O=CC1C[CH]C(=O)CC1 + [c]1ccccc1 | 4.045
C-H: O=[C]C1CCC(=O)C(c2ccccc2)C1 + [H] | 3.875
C-H: O=C[C]1CCC(=O)C(c2ccccc2)C1 + [H] | 3.746
C-H: O=CC1[CH]CC(=O)C(c2ccccc2)C1 + [H] | 4.281
C-H: O=CC1C[CH]C(=O)C(c2ccccc2)C1 + [H] | 3.954
C-H: O=CC1CCC(=O)[C](c2ccccc2)C1 + [H] | 3.616
C-H: O=CC1CCC(=O)C(c2[c]cccc2)C1 + [H] | 4.876
C-H: O=CC1CCC(=O)C(c2c[c]ccc2)C1 + [H] | 4.884
C-H: O=CC1CCC(=O)C(c2cc[c]cc2)C1 + [H] | 4.894
C-H: O=CC1[CH]C(c2ccccc2)C(=O)CC1 + [H] | 4.281

## O=CC1CCC(=O)CC1

C-C: [CH]=O + O=C1CC[CH]CC1 | 3.574
C-H: O=[C]C1CCC(=O)CC1 + [H] | 3.871
C-H: O=C[C]1CCC(=O)CC1 + [H] | 3.799
C-H: O=CC1[CH]CC(=O)CC1 + [H] | 4.301
C-H: O=CC1C[CH]C(=O)CC1 + [H] | 3.979